## Electron affinities of radicals (calculated, isolated molecules, 298.15 K, from a machine-learned potential, ±1.9 kJ/mol)

radical,anion,electron affinity (kJ/mol)
COc1csc([O])n1,COc1csc([O-])n1,227
[O]c1cncnc1,[O-]c1cncnc1,279